**Reaction enthalpies from bond strengths, computed (isolated molecules, 298.15 K, bond dissociation enthalpies in kJ/mol, ±2 kJ/mol)**

COc1cc(Cc2ccccc2)no1 + Cl -> CCl + Oc1cc(Cc2ccccc2)no1
Broken: C-O in COc1cc(Cc2ccccc2)no1 233.3, Cl-H in Cl 431.1
Formed: C-Cl in CCl 349.7, O-H in Oc1cc(Cc2ccccc2)no1 327.0
ΔH = 664.4 - 676.7 = -12.3 kJ/mol

COc1cc(F)on1 + S -> Fc1cc(S)no1 + CO
Broken: C-O in COc1cc(F)on1 454.8, S-H in S 380.5
Formed: C-S in Fc1cc(S)no1 383.6, O-H in CO 438.1
ΔH = 835.3 - 821.7 = 13.6 kJ/mol

COc1cc(N(C)C)on1 + Cl -> COc1cc(N(C)CCl)on1 + [H][H]
Broken: C-H in COc1cc(N(C)C)on1 387.3, Cl-H in Cl 431.1
Formed: C-Cl in COc1cc(N(C)CCl)on1 330.4, H-H in [H][H] 435.4
ΔH = 818.4 - 765.8 = 52.6 kJ/mol

COc1cc(S(C)=O)no1 + O -> CO + CS(=O)c1cc(O)on1
Broken: C-O in COc1cc(S(C)=O)no1 239.4, O-H in O 496.4
Formed: C-O in CO 384.1, O-H in CS(=O)c1cc(O)on1 330.3
ΔH = 735.8 - 714.4 = 21.4 kJ/mol

COc1cc([N+](=O)[O-])on1 + F -> O=[N+]([O-])c1cc(F)no1 + CO
Broken: C-O in COc1cc([N+](=O)[O-])on1 459.0, F-H in F 570.3
Formed: C-F in O=[N+]([O-])c1cc(F)no1 532.0, O-H in CO 438.1
ΔH = 1029.3 - 970.1 = 59.2 kJ/mol

COc1ccc(-c2ccno2)cc1 + O -> COO + c1ccc(-c2ccno2)cc1
Broken: O-C in COc1ccc(-c2ccno2)cc1 429.6, O-H in O 496.4
Formed: O-O in COO 184.3, C-H in c1ccc(-c2ccno2)cc1 473.3
ΔH = 926.0 - 657.6 = 268.4 kJ/mol